**Reaction enthalpies from bond strengths (computed, isolated molecules, 298.15 K, bond dissociation enthalpies in kcal/mol, machine-learned potential, ±0.5 kcal/mol)**

O=C1C=CC(=O)O1 + chloromethane, CCl -> CC1=CC(=O)OC1=O + hydrogen chloride, Cl: ΔH -13.8 kcal/mol
  broken: C-H in O=C1C=CC(=O)O1 118.9, C-Cl in chloromethane, CCl 83.6
  formed: C-C in CC1=CC(=O)OC1=O 113.3, H-Cl in hydrogen chloride, Cl 103.0

O=CC1=CC(=O)OC1=O + hydrogen, [H][H] -> O=C1C=CC(=O)O1 + formaldehyde, C=O: ΔH -3.2 kcal/mol
  broken: C-C in O=CC1=CC(=O)OC1=O 99.7, H-H in hydrogen, [H][H] 104.1
  formed: C-H in O=C1C=CC(=O)O1 118.9, C-H in formaldehyde, C=O 88.1